Calculated bond lengths and angles (gas phase, atoms numbered as in the SMILES, hydrogens last)

N#Cc1ccc(CSSCc2ccncc2)cc1:

| bond | length (Å) |
| --- | --- |
| N1#C2 | 1.158 |
| C2-C3 | 1.434 |
| C3:C4 | 1.398 |
| C4:C5 | 1.384 |
| C5:C6 | 1.397 |
| C6-C7 | 1.495 |
| C7-S8 | 1.831 |
| S8-S9 | 2.027 |
| S9-C10 | 1.830 |
| C10-C11 | 1.493 |
| C11:C12 | 1.391 |
| C12:C13 | 1.392 |
| C13:N14 | 1.334 |
| N14:C15 | 1.338 |
| C15:C16 | 1.387 |
| C6:C17 | 1.393 |
| C17:C18 | 1.389 |
| C18:C3 | 1.394 |
| C16:C11 | 1.394 |
| C4-H19 | 1.080 |
| C5-H20 | 1.082 |
| C7-H21 | 1.092 |
| C7-H22 | 1.087 |
| C10-H23 | 1.087 |
| C10-H24 | 1.091 |
| C12-H25 | 1.081 |
| C13-H26 | 1.083 |
| C15-H27 | 1.083 |
| C16-H28 | 1.082 |
| C17-H29 | 1.082 |
| C18-H30 | 1.080 |

| angle | value (degrees) |
| --- | --- |
| N1-C2-C3 | 180.0 |
| C2-C3-C4 | 119.9 |
| C2-C3-C18 | 119.9 |
| C4-C3-C18 | 120.2 |
| C3-C4-C5 | 119.6 |
| C4-C5-C6 | 120.7 |
| C5-C6-C7 | 120.6 |
| C5-C6-C17 | 119.2 |
| C7-C6-C17 | 120.2 |
| C6-C7-S8 | 113.2 |
| C7-S8-S9 | 104.2 |
| S8-S9-C10 | 103.0 |
| S9-C10-C11 | 112.4 |
| C10-C11-C12 | 121.1 |

O=C(COC(F)(F)F)NCc1cccs1:

| bond | length (Å) |
| --- | --- |
| O1=C2 | 1.218 |
| C2-C3 | 1.514 |
| C3-O4 | 1.434 |
| O4-C5 | 1.341 |
| C5-F6 | 1.335 |
| C5-F7 | 1.319 |
| C5-F8 | 1.335 |
| C2-N9 | 1.347 |
| N9-C10 | 1.454 |
| C10-C11 | 1.498 |
| C11:C12 | 1.368 |
| C12:C13 | 1.421 |
| C13:C14 | 1.366 |
| C14:S15 | 1.711 |
| S15:C11 | 1.719 |
| C3-H16 | 1.088 |
| C3-H17 | 1.088 |
| N9-H18 | 1.005 |
| C10-H19 | 1.088 |
| C10-H20 | 1.088 |
| C12-H21 | 1.080 |
| C13-H22 | 1.079 |
| C14-H23 | 1.076 |

| angle | value (degrees) |
| --- | --- |
| O1-C2-C3 | 118.8 |
| O1-C2-N9 | 124.6 |
| C3-C2-N9 | 116.6 |
| C2-C3-O4 | 110.0 |
| C3-O4-C5 | 115.2 |
| O4-C5-F6 | 112.4 |
| O4-C5-F7 | 108.1 |
| O4-C5-F8 | 112.3 |
| F6-C5-F7 | 108.6 |
| F6-C5-F8 | 106.8 |
| F7-C5-F8 | 108.5 |
| C2-N9-C10 | 120.3 |
| N9-C10-C11 | 113.0 |
| C10-C11-C12 | 127.5 |

OB(O)[C@H]1C=CCCC1:

| bond | length (Å) |
| --- | --- |
| O1-B2 | 1.365 |
| B2-O3 | 1.362 |
| B2-C4 | 1.586 |
| C4-C5 | 1.503 |
| C5=C6 | 1.338 |
| C6-C7 | 1.502 |
| C7-C8 | 1.526 |
| C8-C9 | 1.525 |
| C9-C4 | 1.539 |
| O1-H10 | 0.961 |
| O3-H11 | 0.960 |
| C4-H12 | 1.094 |
| C5-H13 | 1.085 |
| C6-H14 | 1.084 |
| C7-H15 | 1.094 |
| C7-H16 | 1.092 |
| C8-H17 | 1.094 |
| C8-H18 | 1.090 |
| C9-H19 | 1.090 |
| C9-H20 | 1.093 |

| angle | value (degrees) |
| --- | --- |
| O1-B2-O3 | 118.3 |
| O1-B2-C4 | 123.0 |
| O3-B2-C4 | 118.7 |
| B2-C4-C5 | 111.6 |
| B2-C4-C9 | 110.1 |
| C5-C4-C9 | 110.3 |
| C4-C5-C6 | 123.7 |
| C5-C6-C7 | 123.4 |
| C6-C7-C8 | 112.2 |
| C7-C8-C9 | 110.8 |
| C8-C9-C4 | 110.3 |

CC(=O)OCOc1cccc(S(C)(=O)=O)c1:

| bond | length (Å) |
| --- | --- |
| C1-C2 | 1.497 |
| C2=O3 | 1.198 |
| C2-O4 | 1.364 |
| O4-C5 | 1.418 |
| C5-O6 | 1.396 |
| O6-C7 | 1.366 |
| C7:C8 | 1.395 |
| C8:C9 | 1.386 |
| C9:C10 | 1.393 |
| C10:C11 | 1.387 |
| C11-S12 | 1.767 |
| S12-C13 | 1.768 |
| S12=O14 | 1.433 |
| S12=O15 | 1.434 |
| C11:C16 | 1.394 |
| C16:C7 | 1.390 |
| C1-H17 | 1.084 |
| C1-H18 | 1.088 |
| C1-H19 | 1.088 |
| C5-H20 | 1.088 |
| C5-H21 | 1.084 |
| C8-H22 | 1.080 |
| C9-H23 | 1.080 |
| C10-H24 | 1.080 |
| C13-H25 | 1.086 |
| C13-H26 | 1.086 |
| C13-H27 | 1.088 |
| C16-H28 | 1.079 |

| angle | value (degrees) |
| --- | --- |
| C1-C2-O3 | 126.3 |
| C1-C2-O4 | 110.4 |
| O3-C2-O4 | 123.3 |
| C2-O4-C5 | 115.4 |
| O4-C5-O6 | 111.7 |
| C5-O6-C7 | 117.7 |
| O6-C7-C8 | 115.4 |
| O6-C7-C16 | 124.3 |
| C8-C7-C16 | 120.3 |
| C7-C8-C9 | 120.3 |
| C8-C9-C10 | 120.5 |
| C9-C10-C11 | 118.3 |
| C10-C11-S12 | 119.3 |
| C10-C11-C16 | 122.5 |

CC(=O)[C@H]1CCC[C@H]1C1CC1:

| bond | length (Å) |
| --- | --- |
| C1-C2 | 1.506 |
| C2=O3 | 1.214 |
| C2-C4 | 1.514 |
| C4-C5 | 1.533 |
| C5-C6 | 1.546 |
| C6-C7 | 1.538 |
| C7-C8 | 1.530 |
| C8-C9 | 1.502 |
| C9-C10 | 1.501 |
| C10-C11 | 1.505 |
| C8-C4 | 1.549 |
| C11-C9 | 1.503 |
| C1-H12 | 1.091 |
| C1-H13 | 1.086 |
| C1-H14 | 1.090 |
| C4-H15 | 1.091 |
| C5-H16 | 1.090 |
| C5-H17 | 1.088 |
| C6-H18 | 1.087 |
| C6-H19 | 1.089 |
| C7-H20 | 1.089 |
| C7-H21 | 1.090 |
| C8-H22 | 1.096 |
| C9-H23 | 1.084 |
| C10-H24 | 1.079 |
| C10-H25 | 1.080 |
| C11-H26 | 1.079 |
| C11-H27 | 1.081 |

| angle | value (degrees) |
| --- | --- |
| C1-C2-O3 | 121.7 |
| C1-C2-C4 | 116.8 |
| O3-C2-C4 | 121.5 |
| C2-C4-C5 | 112.1 |
| C2-C4-C8 | 110.4 |
| C5-C4-C8 | 102.6 |
| C4-C5-C6 | 106.3 |
| C5-C6-C7 | 106.0 |
| C6-C7-C8 | 105.4 |
| C7-C8-C9 | 114.0 |
| C7-C8-C4 | 103.1 |
| C9-C8-C4 | 116.6 |
| C8-C9-C10 | 118.8 |
| C8-C9-C11 | 119.8 |

CN(C)C(C)(C)CO:

| bond | length (Å) |
| --- | --- |
| C1-N2 | 1.455 |
| N2-C3 | 1.457 |
| N2-C4 | 1.483 |
| C4-C5 | 1.528 |
| C4-C6 | 1.527 |
| C4-C7 | 1.535 |
| C7-O8 | 1.410 |
| C1-H9 | 1.099 |
| C1-H10 | 1.085 |
| C1-H11 | 1.089 |
| C3-H12 | 1.098 |
| C3-H13 | 1.087 |
| C3-H14 | 1.089 |
| C5-H15 | 1.090 |
| C5-H16 | 1.090 |
| C5-H17 | 1.089 |
| C6-H18 | 1.089 |
| C6-H19 | 1.089 |
| C6-H20 | 1.089 |
| C7-H21 | 1.095 |
| C7-H22 | 1.090 |
| O8-H23 | 0.968 |

| angle | value (degrees) |
| --- | --- |
| C1-N2-C3 | 109.0 |
| C1-N2-C4 | 114.8 |
| C3-N2-C4 | 113.8 |
| N2-C4-C5 | 114.1 |
| N2-C4-C6 | 109.5 |
| N2-C4-C7 | 106.4 |
| C5-C4-C6 | 109.3 |
| C5-C4-C7 | 109.2 |
| C6-C4-C7 | 108.2 |
| C4-C7-O8 | 111.4 |